Distorted molecules, calculated positions (Å) and forces (eV/Å, ±0.009). Atoms in the order of the SMILES, hydrogens last

**C#CC[C@@H](c1ccccc1)[S@](C)=O**

Energy above the relaxed shape: 1.30 eV

atom x y z Fx Fy Fz
C1 -3.19 1.04 -1.65 6.31 1.84 0.45
C2 -1.97 1.40 -1.55 -6.54 -1.90 -0.48
C3 -0.61 1.81 -1.26 -1.02 1.51 1.30
C4 -0.14 1.18 0.03 1.82 -2.43 -1.14
C5 0.02 -0.34 -0.05 -1.49 -0.64 0.78
C6 -0.70 -1.17 0.89 1.28 -0.90 -1.21
C7 -0.57 -2.60 0.83 2.27 4.50 -3.88
C8 0.22 -3.14 -0.26 -1.87 -1.29 3.50
C9 0.93 -2.35 -1.09 -0.98 2.04 0.13
C10 0.78 -0.93 -1.05 1.05 -0.22 0.03
S11 1.50 1.81 0.41 0.60 1.57 -1.24
C12 1.66 1.23 2.02 3.78 -2.03 -1.04
O13 1.32 3.28 0.56 0.08 0.10 -0.22
H14 -4.20 0.78 -1.83 -0.44 -0.14 -0.06
H15 -0.61 2.90 -1.09 0.25 -0.53 -0.42
H16 0.00 1.55 -2.08 0.96 -0.15 -0.81
H17 -0.67 1.44 0.89 -1.62 0.64 1.27
H18 -1.32 -0.69 1.63 -0.01 -0.12 0.10
H19 -1.10 -3.09 1.52 -1.63 -2.43 2.13
H20 0.25 -4.25 -0.24 0.35 0.69 -0.55
H21 1.50 -2.82 -1.82 1.12 -0.46 -1.34
H22 1.37 -0.27 -1.72 -0.52 -0.74 0.34
H23 2.67 1.56 2.36 -0.85 0.36 0.02
H24 0.89 1.53 2.59 -2.40 1.00 2.12
H25 1.80 0.15 1.96 -0.50 -0.29 0.21

Bond to hydrogen, length, relaxed length, force on H away from its neighbour:
C1–H14 1.06 1.06 0.46
C3–H15 1.10 1.09 -0.59
C3–H16 1.05 1.09 1.22
C4–H17 1.04 1.09 2.03
C6–H18 1.08 1.08 0.02
C7–H19 1.00 1.08 3.53
C8–H20 1.11 1.07 -0.69
C9–H21 1.04 1.09 1.76
C10–H22 1.11 1.08 -0.92
C12–H23 1.12 1.09 -0.66
C12–H24 1.00 1.09 3.34
C12–H25 1.09 1.09 0.21

**N#CC[C@@H]1CC[C@@H](C=O)C1=O**

Energy above the relaxed shape: 0.31 eV

atom x y z Fx Fy Fz
N1 -2.18 0.20 -2.79 2.50 1.21 0.59
C2 -1.12 0.67 -2.52 -1.98 -1.28 -0.47
C3 0.22 1.10 -2.08 -2.32 1.28 2.10
C4 0.59 0.46 -0.73 -0.74 -0.45 -0.93
C5 0.54 -1.06 -0.69 1.19 -0.94 0.67
C6 0.45 -1.36 0.84 1.35 -0.50 0.12
C7 -0.48 -0.29 1.38 0.32 0.20 -0.26
C8 -0.26 0.14 2.79 1.13 -0.82 0.72
O9 0.57 -0.37 3.53 -0.48 0.29 -0.53
C10 -0.31 0.88 0.41 -1.12 2.30 0.44
O11 -0.83 1.99 0.57 1.02 -2.08 -0.42
H12 0.15 2.20 -1.89 0.17 -0.49 -0.34
H13 0.92 0.92 -2.83 1.43 -0.42 -1.40
H14 1.58 0.80 -0.49 0.72 0.18 0.29
H15 1.47 -1.54 -1.11 -0.95 0.49 0.21
H16 -0.33 -1.47 -1.20 0.05 0.21 -0.07
H17 0.09 -2.38 1.04 0.14 0.41 -0.06
H18 1.48 -1.26 1.33 -1.41 -0.09 -0.65
H19 -1.52 -0.58 1.33 -0.52 -0.15 -0.17
H20 -0.88 0.94 3.15 -0.50 0.65 0.17

Bond to hydrogen, length, relaxed length, force on H away from its neighbour:
C3–H12 1.12 1.09 -0.55
C3–H13 1.04 1.09 2.04
C4–H14 1.07 1.09 0.79
C5–H15 1.13 1.08 -1.07
C5–H16 1.09 1.09 -0.09
C6–H17 1.10 1.08 -0.44
C6–H18 1.14 1.09 -1.55
C7–H19 1.08 1.10 0.55
C8–H20 1.07 1.11 0.83